# Conformers, calculated (isolated molecules, atoms numbered as in the SMILES, hydrogens last, machine-learned potential, ±0.4 kJ/mol)

## CN(c1ccnnn1)c1ncccc1Br

conformer,shape,energy above the lowest (kJ/mol)
1,C1-N2-C3-C4 162°; C1-N2-C9-N10 -44°,0.0
2,C1-N2-C3-C4 179°; C1-N2-C9-N10 -113°,0.9
3,C1-N2-C3-C4 16°; C1-N2-C9-N10 46°,2.7

## CN(c1ccnnn1)c1snnc1OC(F)(F)F

conformer,shape,energy above the lowest (kJ/mol)
1,C1-N2-C3-C4 -174°; C1-N2-C9-S10 57°; N12-C13-O14-C15 -93°; C13-O14-C15-F16 -180°,0.0
2,C1-N2-C3-C4 174°; C1-N2-C9-S10 -59°; N12-C13-O14-C15 -36°; C13-O14-C15-F16 76°,2.5
3,C1-N2-C3-C4 176°; C1-N2-C9-S10 114°; N12-C13-O14-C15 13°; C13-O14-C15-F16 -67°,5.0
4,C1-N2-C3-C4 -176°; C1-N2-C9-S10 -114°; N12-C13-O14-C15 12°; C13-O14-C15-F16 -66°,5.0
5,C1-N2-C3-C4 176°; C1-N2-C9-S10 118°; N12-C13-O14-C15 3°; C13-O14-C15-F16 179°,5.2

## CN(c1ccno1)c1c(NO)cc([Si](C)(C)C)cc1C(F)(F)F

conformer,shape,energy above the lowest (kJ/mol)
1,C1-N2-C3-C4 -167°; C1-N2-C8-C9 81°; C8-C9-N10-O11 166°; C9-N10-O11-H30 124°; C12-C13-Si14-C15 48°,0.0
2,C1-N2-C3-C4 -167°; C1-N2-C8-C9 82°; C8-C9-N10-O11 166°; C9-N10-O11-H30 124°; C12-C13-Si14-C15 87°,0.4
3,C1-N2-C3-C4 -10°; C1-N2-C8-C9 -83°; C8-C9-N10-O11 -168°; C9-N10-O11-H30 -123°; C12-C13-Si14-C15 -48°,4.0
4,C1-N2-C3-C4 -178°; C1-N2-C8-C9 87°; C8-C9-N10-O11 -152°; C9-N10-O11-H30 -125°; C12-C13-Si14-C15 82°,7.4
5,C1-N2-C3-C4 3°; C1-N2-C8-C9 89°; C8-C9-N10-O11 -153°; C9-N10-O11-H30 -123°; C12-C13-Si14-C15 129°,8.8